**Heats of reaction (calculated, gas phase, 298.15 K, from a machine-learned potential, ±0.5 kcal/mol)**

reaction	type	reaction enthalpy (kcal/mol)	ΔG (kcal/mol)
CC(C)C=CC1CC1 + Cl → CC(C)C(Cl)CC1CC1	addition of hydrogen chloride to the C=C bond	-15.8	-4.7
CC(C)C=CC1CC1 + O → CC(C)CC(O)C1CC1	addition of water to the C=C bond	-11.0	0.5
CC(C)C=CC1CC1 + [H][H] → CCCC=CC(C)C	opening of the three-membered ring with hydrogen	-36.3	-28.7
CC(C)C=CC1CC1 + [H][H] → CC(C)CCC1CC1	hydrogenation of the C=C bond	-27.8	-19.0
CC(C)C=CC1CC1 + C=CC=C → CC(C)C1CC=CCC1C1CC1	Diels-Alder reaction with 1,3-butadiene	-37.3	-21.7
CC(C)C=CC1CC1 + Cl → CC(C)CC(Cl)C1CC1	addition of hydrogen chloride to the C=C bond	-16.4	-5.2
CC(C)C=CC1CC1 + [H][H] → CC(C)C=CC(C)C	opening of the three-membered ring with hydrogen	-37.8	-29.5
CC(C)C=CC1CC1 + C → C=CC1CC1 + CC(C)C	exchange of groups with methane	4.6	3.5
CC(C)C=CCC#N + Cl → CC(C)CC(Cl)CC#N	addition of hydrogen chloride to the C=C bond	-14.8	-3.7
CC(C)C=CCC#N + Br → CC(C)C(Br)CCC#N	addition of hydrogen bromide to the C=C bond	-17.6	-6.1
CC(C)C=CCC#N + Cl → CC(C)C(Cl)CCC#N	addition of hydrogen chloride to the C=C bond	-16.2	-4.9
CC(C)C=CCC#N + [H][H] → CC(C)CCCC#N	hydrogenation of the C=C bond	-28.7	-19.8
CC(C)C=CCC#N + C → CC#N + CC=CC(C)C	exchange of groups with methane	1.4	0.0
CC(C)C=CCC#N + Br → CC(C)CC(Br)CC#N	addition of hydrogen bromide to the C=C bond	-16.6	-5.5
CC(C)C=CCC#N + ClCl → CC(C)C=CC(Cl)C#N + Cl	chlorination of a saturated carbon	-23.6	-23.0
CC(C)C=CCC#N + ClCl → CC(C=CCC#N)CCl + Cl	chlorination of a saturated carbon	-28.4	-27.8
CC(C)C=CCCl + C=CC=C → CC(C)C1CC=CCC1CCl	Diels-Alder reaction with 1,3-butadiene	-38.1	-22.2
CC(C)C=CCCl + C → CC=CCCl + CCC	exchange of groups with methane	4.0	2.3
CC(C)C=CCCl + O → CC(C)C(O)CCCl	addition of water to the C=C bond	-10.9	0.9
CC(C)C=CCCl + [H][H] → CC(C)CCCCl	hydrogenation of the C=C bond	-28.4	-19.1
CC(C)C=CCCl + Br → CC(C)C(Br)CCCl	addition of hydrogen bromide to the C=C bond	-18.4	-6.8
CC(C)C=CCCl + ClCl → CC(C)C=CC(Cl)Cl + Cl	chlorination of a saturated carbon	-27.0	-26.3
CC(C)C=CCCl + Cl → CC(C)C(Cl)CCCl	addition of hydrogen chloride to the C=C bond	-16.5	-5.0
CC(C)C=CCCl + C → C=CCCl + CC(C)C	exchange of groups with methane	5.1	4.1
CC(C)C=CCO + C → CC + CCC=CCO	exchange of groups with methane	4.3	3.2
CC(C)C=CCO + Cl → CC(C)CC(Cl)CO	addition of hydrogen chloride to the C=C bond	-17.2	-5.8
CC(C)C=CCO + C → CC=CCO + CCC	exchange of groups with methane	4.0	2.4
CC(C)C=CCO + O → CC(C)C(O)CCO	addition of water to the C=C bond	-11.6	0.5
CC(C)C=CCO + Br → CC(C)CC(Br)CO	addition of hydrogen bromide to the C=C bond	-19.2	-7.7
CC(C)C=CCO + ClCl → CC(C)C=CC(O)Cl + Cl	chlorination of a saturated carbon	-33.4	-32.5
CC(C)C=CCO + Cl → CC(C)C(Cl)CCO	addition of hydrogen chloride to the C=C bond	-16.4	-5.2
CC(C)C=CCO + BrBr → CC(C)C(Br)C(Br)CO	addition of bromine to the C=C bond	-30.3	-17.8
CC(C)C=CCl + C → C=CCl + CC(C)C	exchange of groups with methane	5.0	3.9
CC(C)C=CCl + O → CC(C)CC(O)Cl	addition of water to the C=C bond	-13.5	-2.0
CC(C)C=CCl + Cl → CC(C)C(Cl)CCl	addition of hydrogen chloride to the C=C bond	-15.8	-4.8
CC(C)C=CCl + BrBr → CC(C)C(Br)C(Cl)Br	addition of bromine to the C=C bond	-24.0	-12.0
CC(C)C=CCl + Br → CC(C)C(Br)CCl	addition of hydrogen bromide to the C=C bond	-17.9	-6.9
CC(C)C=CCl + Br → CC(C)CC(Cl)Br	addition of hydrogen bromide to the C=C bond	-14.4	-3.4
CC(C)C=CCl + [H][H] → CC(C)CCCl	hydrogenation of the C=C bond	-29.4	-20.5
CC(C)C=CCl + O → CC(C)C(O)CCl	addition of water to the C=C bond	-11.5	0.0
CC(C)C=CN(C)C + O → CC(C)CC(O)N(C)C	addition of water to the C=C bond	-9.7	2.0
CC(C)C=CN(C)C + ClCl → CN(C)C=CC(C)(C)Cl + Cl	chlorination of a saturated carbon	-33.2	-32.2
CC(C)C=CN(C)C + Br → CC(C)CC(Br)N(C)C	addition of hydrogen bromide to the C=C bond	-19.5	-8.5
CC(C)C=CN(C)C + Cl → CC(C)CC(Cl)N(C)C	addition of hydrogen chloride to the C=C bond	-16.9	-5.8
CC(C)C=CN(C)C + ClCl → CC(C=CN(C)C)CCl + Cl	chlorination of a saturated carbon	-29.6	-29.1
CC(C)C=CN(C)C + Br → CC(C)C(Br)CN(C)C	addition of hydrogen bromide to the C=C bond	-13.4	-2.2
CC(C)C=CN(C)C + C → C=CN(C)C + CC(C)C	exchange of groups with methane	3.3	2.2
CC(C)C=CN(C)C + O → CC(C)C(O)CN(C)C	addition of water to the C=C bond	-8.4	3.5
CC(C)C=CS + BrBr → CC(C)C(Br)C(S)Br	addition of bromine to the C=C bond	-25.6	-12.9
CC(C)C=CS + C → C=CS + CC(C)C	exchange of groups with methane	4.6	4.1
CC(C)C=CS + O → CC(C)CC(O)S	addition of water to the C=C bond	-10.4	1.6
CC(C)C=CS + Cl → CC(C)C(Cl)CS	addition of hydrogen chloride to the C=C bond	-14.9	-3.3
CC(C)C=CS + Cl → CC(C)CC(S)Cl	addition of hydrogen chloride to the C=C bond	-12.7	-1.3
CC(C)C=CS + [H][H] → CC(C)CCS	hydrogenation of the C=C bond	-27.7	-18.3
CC(C)C=CS + C → CC + CCC=CS	exchange of groups with methane	4.3	3.2
CC(C)C=CS + O → CC(C)C(O)CS	addition of water to the C=C bond	-11.1	1.0
CC=CB(O)O + Cl → CCC(Cl)B(O)O	addition of hydrogen chloride to the C=C bond	-13.2	-2.1
CC=CB(O)O + ClCl → OB(O)C=CCCl + Cl	chlorination of a saturated carbon	-26.8	-26.3
CC=CB(O)O + Br → CCC(Br)B(O)O	addition of hydrogen bromide to the C=C bond	-15.3	-4.1
CC=CB(O)O + O → CC(O)CB(O)O	addition of water to the C=C bond	-11.5	0.6
CC=CB(O)O + Br → CC(Br)CB(O)O	addition of hydrogen bromide to the C=C bond	-17.0	-5.6
CC=CB(O)O + [H][H] → CCCB(O)O	hydrogenation of the C=C bond	-25.4	-16.5
CC=CB(O)O + C=CC=C → CC1CC=CCC1B(O)O	Diels-Alder reaction with 1,3-butadiene	-34.6	-19.6
CC=CB(O)O + Cl → CC(Cl)CB(O)O	addition of hydrogen chloride to the C=C bond	-14.0	-3.1
CC=CC(=O)OC + C=CC=C → COC(=O)C1CC=CCC1C	Diels-Alder reaction with 1,3-butadiene	-37.6	-22.5
CC=CC(=O)OC + ClCl → CC=CC(=O)OCCl + Cl	chlorination of a saturated carbon	-26.9	-26.5
CC=CC(=O)OC + BrBr → COC(=O)C(Br)C(C)Br	addition of bromine to the C=C bond	-23.9	-12.3
CC=CC(=O)OC + O → COC(=O)CC(C)O	addition of water to the C=C bond	-11.3	0.5
CC=CC(=O)OC + Br → COC(=O)CC(C)Br	addition of hydrogen bromide to the C=C bond	-15.4	-4.6
CC=CC(=O)OC + Cl → CCC(Cl)C(=O)OC	addition of hydrogen chloride to the C=C bond	-9.4	1.4
CC=CC(=O)OC + [H][H] → CCCC(=O)OC	hydrogenation of the C=C bond	-26.8	-18.0
CC=CC(=O)OC + Br → CCC(Br)C(=O)OC	addition of hydrogen bromide to the C=C bond	-12.0	-1.1
CC=CC=O + CO → CC=CC(O)OC	addition of methanol to the carbonyl group	-7.2	5.3
CC=CC=O + ClCl → O=CC=CCCl + Cl	chlorination of a saturated carbon	-25.6	-25.3
CC=CC=O + CN → CC=CC=NC + O	imine formation with methylamine	-5.2	-3.9
CC=CC=O + OO → CC=CC(=O)O + O	oxidation of the C(=O)-H group with hydrogen peroxide	-86.9	-85.6
CC=CC=O + NO → CC=CC=NO + O	oxime formation	-13.3	-11.9
CC=CC=O + O → CC=CC(O)O	hydration of the carbonyl group	-2.5	8.7
CC=CC=O + Br → CC(Br)CC=O	addition of hydrogen bromide to the C=C bond	-13.4	-2.6
CC=CC=O + C#N → CC=CC(O)C#N	addition of hydrogen cyanide to the carbonyl group	-9.2	1.6
CC=CCC + O → CCC(O)CC	addition of water to the C=C bond	-10.0	1.5
CC=CCC + ClCl → CC=CC(C)Cl + Cl	chlorination of a saturated carbon	-31.4	-30.8
CC=CCC + ClCl → CC=CCCCl + Cl	chlorination of a saturated carbon	-28.9	-28.6
CC=CCC + Br → CCC(Br)CC	addition of hydrogen bromide to the C=C bond	-17.9	-6.8
CC=CCC + BrBr → CCC(Br)C(C)Br	addition of bromine to the C=C bond	-30.4	-18.5
CC=CCC + Br → CCCC(C)Br	addition of hydrogen bromide to the C=C bond	-17.7	-6.8
CC=CCC + Cl → CCCC(C)Cl	addition of hydrogen chloride to the C=C bond	-15.9	-5.0
CC=CCC + O → CCCC(C)O	addition of water to the C=C bond	-10.0	1.3
CC=CCC(C)=O + BrBr → CC(=O)CC(Br)C(C)Br	addition of bromine to the C=C bond	-30.1	-17.9
CC=CCC(C)=O + [H][H] → CC=CCC(C)O	hydrogenation of the C=O bond	-15.6	-6.1
CC=CCC(C)=O + C=CC=C → CC(=O)CC1CC=CCC1C	Diels-Alder reaction with 1,3-butadiene	-39.1	-23.6
CC=CCC(C)=O + C#N → CC=CCC(C)(O)C#N	addition of hydrogen cyanide to the carbonyl group	-13.2	-1.2
CC=CCC(C)=O + Br → CCC(Br)CC(C)=O	addition of hydrogen bromide to the C=C bond	-17.8	-6.7
CC=CCC(C)=O + Cl → CC(=O)CCC(C)Cl	addition of hydrogen chloride to the C=C bond	-17.6	-6.3
CC=CCC(C)=O + NO → CC=CCC(C)=NO + O	oxime formation	-11.4	-9.8
CC=CCC(C)=O + CN → CC=CCC(C)=NC + O	imine formation with methylamine	-0.5	0.6